# Computed geometry and vibrations (isolated molecules, Å, at the energy minimum)

## O=C(Nc1ccncn1)C1CCNCC1, C10H14N4O

Harmonic vibrations (cm^-1): 15, 42, 70, 76, 150, 184, 228, 250, 260, 309, 360, 384, 393, 436, 460, 543, 555, 606, 627, 682, 732, 777, 794, 816, 829, 848, 874, 888, 914, 936, 986, 988, 1003, 1007, 1025, 1068, 1081, 1089, 1123, 1133, 1170, 1180, 1188, 1194, 1225, 1236, 1287, 1314, 1318, 1326, 1342, 1354, 1358, 1374, 1417, 1424, 1432, 1480, 1485, 1489, 1496, 1506, 1514, 1544, 1619, 1634, 1768, 2927, 2928, 3009, 3041, 3056, 3088, 3090, 3095, 3114, 3183, 3191, 3264, 3541, 3614
Zero-point energy: 642 kJ/mol
Entropy at 298.15 K (vibrations below 60 cm^-1 counted as 60): 473.0 J/(mol K)
Rotational constants (GHz): 2.026, 0.250, 0.237

29
O=C(Nc1ccncn1)C1CCNCC1 C10H14N4O
O -0.417 1.495 0.966
C -0.380 0.455 0.342
N -1.178 0.204 -0.754
C -2.095 1.045 -1.366
C -2.387 2.342 -0.945
C -3.330 3.017 -1.698
N -3.944 2.492 -2.765
C -3.580 1.248 -3.064
N -2.690 0.493 -2.427
C 0.585 -0.669 0.657
C 0.908 -0.725 2.146
C 1.955 -1.794 2.413
N 3.153 -1.507 1.634
C 2.883 -1.555 0.205
C 1.874 -0.475 -0.153
H -1.099 -0.693 -1.206
H -1.903 2.778 -0.089
H -3.609 4.030 -1.437
H -4.059 0.795 -3.922
H 0.131 -1.620 0.355
H 1.287 0.246 2.462
H 0.004 -0.932 2.720
H 2.220 -1.801 3.470
H 1.533 -2.782 2.168
H 3.884 -2.165 1.869
H 3.814 -1.389 -0.334
H 2.482 -2.533 -0.109
H 2.295 0.503 0.085
H 1.661 -0.503 -1.223

## O=C(Nc1ccncn1)[C@@H]1CCOC1, C9H11N3O2

Harmonic vibrations (cm^-1): 45, 51, 68, 81, 129, 192, 209, 266, 318, 357, 384, 415, 507, 560, 636, 675, 702, 741, 764, 790, 795, 854, 875, 890, 915, 935, 955, 988, 992, 998, 1010, 1024, 1074, 1091, 1103, 1128, 1194, 1199, 1221, 1238, 1260, 1284, 1299, 1314, 1325, 1343, 1356, 1358, 1400, 1424, 1490, 1505, 1515, 1532, 1558, 1620, 1635, 1764, 3019, 3027, 3081, 3122, 3126, 3131, 3141, 3183, 3191, 3266, 3517
Zero-point energy: 533 kJ/mol
Entropy at 298.15 K (vibrations below 60 cm^-1 counted as 60): 454.9 J/(mol K)
Rotational constants (GHz): 1.593, 0.401, 0.347

25
O=C(Nc1ccncn1)[C@@H]1CCOC1 C9H11N3O2
O 0.869 -0.496 2.075
C 0.044 -0.232 1.224
N 0.357 0.251 -0.026
C 1.615 0.498 -0.554
C 2.814 0.330 0.139
C 3.964 0.630 -0.568
N 3.965 1.058 -1.836
C 2.761 1.180 -2.386
N 1.584 0.923 -1.820
C -1.441 -0.438 1.444
C -1.978 -1.608 0.581
C -2.880 -0.915 -0.454
O -2.517 0.462 -0.423
C -2.284 0.742 0.950
H -0.410 0.452 -0.657
H 2.832 -0.010 1.159
H 4.932 0.525 -0.097
H 2.728 1.528 -3.409
H -1.565 -0.619 2.508
H -2.534 -2.320 1.185
H -1.162 -2.143 0.099
H -2.740 -1.271 -1.470
H -3.934 -1.017 -0.180
H -3.232 0.782 1.495
H -1.788 1.706 1.020

## O=C(Nc1ccncn1)N[C@@H](CCc1ccccc1)c1cnn[nH]1, C16H17N7O

Harmonic vibrations (cm^-1): 16, 20, 36, 45, 55, 78, 88, 95, 99, 134, 165, 192, 220, 226, 233, 273, 310, 355, 378, 402, 408, 414, 453, 492, 526, 546, 576, 581, 628, 646, 672, 677, 693, 699, 713, 716, 760, 771, 777, 787, 792, 806, 837, 852, 864, 878, 889, 934, 965, 981, 991, 992, 997, 1007, 1013, 1019, 1021, 1026, 1051, 1066, 1089, 1096, 1102, 1110, 1133, 1154, 1169, 1176, 1193, 1200, 1230, 1231, 1239, 1242, 1294, 1302, 1324, 1331, 1346, 1353, 1358, 1369, 1383, 1385, 1397, 1419, 1468, 1485, 1488, 1493, 1501, 1526, 1533, 1602, 1610, 1630, 1632, 1647, 1654, 1751, 3044, 3048, 3077, 3091, 3115, 3165, 3175, 3186, 3186, 3194, 3195, 3207, 3208, 3270, 3466, 3575, 3631
Zero-point energy: 864 kJ/mol
Entropy at 298.15 K (vibrations below 60 cm^-1 counted as 60): 617.2 J/(mol K)
Rotational constants (GHz): 0.321, 0.141, 0.113

41
O=C(Nc1ccncn1)N[C@@H](CCc1ccccc1)c1cnn[nH]1 C16H17N7O
O 2.076 2.205 -0.802
C 0.921 1.973 -1.141
N 0.398 2.714 -2.210
C -0.832 2.694 -2.821
C -1.078 3.562 -3.895
C -2.325 3.498 -4.471
N -3.285 2.656 -4.049
C -2.945 1.886 -3.030
N -1.771 1.855 -2.388
N 0.107 1.071 -0.578
C 0.525 0.188 0.509
C 1.668 -0.737 0.076
C 1.984 -1.813 1.117
C 0.808 -2.710 1.403
C 0.200 -2.725 2.657
C -0.910 -3.529 2.903
C -1.427 -4.332 1.895
C -0.823 -4.333 0.641
C 0.284 -3.529 0.400
C 0.823 0.927 1.775
C 0.268 0.860 3.030
N 0.939 1.707 3.857
N 1.881 2.297 3.174
N 1.823 1.823 1.925
H 1.076 3.369 -2.563
H -0.324 4.248 -4.251
H -2.581 4.139 -5.303
H -3.696 1.199 -2.664
H -0.830 1.007 -0.962
H -0.346 -0.433 0.719
H 1.369 -1.207 -0.863
H 2.557 -0.141 -0.127
H 2.820 -2.409 0.747
H 2.316 -1.342 2.044
H 0.601 -2.102 3.446
H -1.368 -3.527 3.883
H -2.288 -4.957 2.084
H -1.212 -4.963 -0.147
H 0.751 -3.541 -0.577
H -0.555 0.261 3.377
H 2.403 2.191 1.183

## O=C(Nc1ccncn1)N[C@@H]1CC[C@H]2CC[C@H]2C1, C13H18N4O

Harmonic vibrations (cm^-1): 23, 39, 51, 78, 97, 112, 175, 197, 221, 240, 278, 308, 333, 359, 379, 389, 440, 451, 518, 545, 580, 617, 639, 651, 665, 701, 738, 768, 772, 789, 793, 825, 836, 886, 891, 913, 940, 960, 965, 975, 981, 1005, 1020, 1023, 1035, 1072, 1076, 1096, 1105, 1140, 1161, 1171, 1190, 1195, 1229, 1232, 1233, 1253, 1261, 1266, 1277, 1294, 1319, 1326, 1336, 1348, 1352, 1358, 1375, 1395, 1401, 1418, 1419, 1484, 1486, 1487, 1496, 1501, 1512, 1528, 1587, 1622, 1647, 1771, 3004, 3017, 3026, 3047, 3049, 3056, 3063, 3064, 3068, 3082, 3098, 3112, 3126, 3184, 3188, 3206, 3499, 3631
Zero-point energy: 808 kJ/mol
Entropy at 298.15 K (vibrations below 60 cm^-1 counted as 60): 521.9 J/(mol K)
Rotational constants (GHz): 1.089, 0.181, 0.165

36
O=C(Nc1ccncn1)N[C@@H]1CC[C@H]2CC[C@H]2C1 C13H18N4O
O 2.445 0.829 1.235
C 1.778 1.188 0.280
N 2.287 2.230 -0.526
C 1.796 2.847 -1.645
C 2.549 3.865 -2.255
C 2.009 4.454 -3.372
N 0.817 4.100 -3.886
C 0.197 3.131 -3.235
N 0.615 2.480 -2.143
N 0.588 0.681 -0.074
C -0.002 -0.417 0.671
C 0.671 -1.751 0.360
C 0.087 -2.833 1.260
C -1.408 -3.032 1.020
C -2.181 -3.328 2.326
C -2.423 -1.807 2.472
C -2.178 -1.686 0.950
C -1.488 -0.476 0.345
H 3.181 2.542 -0.184
H 3.508 4.169 -1.862
H 2.537 5.244 -3.888
H -0.764 2.820 -3.622
H 0.145 1.063 -0.901
H 0.147 -0.206 1.732
H 1.744 -1.652 0.521
H 0.508 -1.995 -0.695
H 0.611 -3.779 1.122
H 0.257 -2.536 2.299
H -1.568 -3.711 0.182
H -1.637 -3.839 3.119
H -3.114 -3.856 2.131
H -3.388 -1.476 2.851
H -1.634 -1.330 3.051
H -3.129 -1.851 0.441
H -1.980 0.445 0.669
H -1.586 -0.525 -0.745

## O=C(Nc1ccncn1)c1cc(C(F)(F)F)c(F)cn1, C11H6F4N4O

Harmonic vibrations (cm^-1): 26, 36, 49, 65, 81, 118, 130, 144, 199, 225, 230, 289, 314, 356, 362, 378, 384, 452, 469, 506, 540, 559, 590, 598, 637, 665, 679, 698, 734, 758, 783, 793, 802, 853, 873, 889, 936, 945, 955, 988, 1006, 1025, 1077, 1092, 1144, 1193, 1207, 1211, 1215, 1246, 1268, 1291, 1296, 1320, 1345, 1348, 1424, 1437, 1496, 1522, 1567, 1619, 1625, 1632, 1664, 1758, 3183, 3192, 3202, 3234, 3262, 3560
Zero-point energy: 447 kJ/mol
Entropy at 298.15 K (vibrations below 60 cm^-1 counted as 60): 539.8 J/(mol K)
Rotational constants (GHz): 1.043, 0.131, 0.119

26
O=C(Nc1ccncn1)c1cc(C(F)(F)F)c(F)cn1 C11H6F4N4O
O 0.891 -0.978 -1.236
C 0.496 -0.295 -0.311
N 1.264 0.202 0.696
C 2.629 0.038 0.890
C 3.464 -0.682 0.038
C 4.797 -0.729 0.405
N 5.285 -0.131 1.498
C 4.387 0.525 2.228
N 3.084 0.644 1.988
C -0.954 0.083 -0.190
C -1.842 -0.374 -1.157
C -3.178 -0.026 -1.043
C -4.206 -0.474 -2.047
F -5.158 -1.207 -1.468
F -3.652 -1.213 -3.006
F -4.797 0.570 -2.629
C -3.545 0.761 0.039
F -4.812 1.127 0.202
C -2.598 1.177 0.962
N -1.317 0.840 0.847
H 0.785 0.752 1.396
H 3.087 -1.168 -0.845
H 5.510 -1.270 -0.204
H 4.752 1.019 3.118
H -1.479 -0.982 -1.971
H -2.895 1.791 1.800

## O=C(Nc1ccnnc1)[C@@H]1C[C@@H]2CCC[C@H]2[C@@H](O)N1, C13H18N4O2

Harmonic vibrations (cm^-1): 26, 38, 57, 71, 78, 116, 140, 166, 193, 195, 224, 246, 256, 319, 337, 384, 388, 392, 439, 490, 534, 544, 562, 595, 624, 671, 701, 709, 757, 762, 768, 794, 818, 853, 879, 892, 905, 916, 925, 927, 956, 974, 989, 1001, 1015, 1024, 1032, 1066, 1067, 1096, 1105, 1111, 1135, 1147, 1164, 1183, 1197, 1201, 1243, 1252, 1271, 1274, 1282, 1298, 1299, 1318, 1322, 1330, 1330, 1345, 1353, 1372, 1383, 1384, 1393, 1419, 1434, 1483, 1489, 1493, 1500, 1513, 1521, 1555, 1615, 1628, 1764, 3007, 3015, 3025, 3029, 3037, 3042, 3047, 3070, 3093, 3098, 3102, 3121, 3159, 3192, 3259, 3498, 3550, 3837
Zero-point energy: 821 kJ/mol
Entropy at 298.15 K (vibrations below 60 cm^-1 counted as 60): 546.5 J/(mol K)
Rotational constants (GHz): 0.954, 0.160, 0.158

37
O=C(Nc1ccnnc1)[C@@H]1C[C@@H]2CCC[C@H]2[C@@H](O)N1 C13H18N4O2
O -1.374 1.929 -1.876
C -1.305 1.043 -1.047
N -2.098 -0.073 -1.036
C -3.088 -0.413 -1.950
C -3.455 0.332 -3.054
C -4.474 -0.200 -3.843
N -5.102 -1.348 -3.613
N -4.742 -2.063 -2.542
C -3.783 -1.616 -1.751
C -0.253 1.063 0.051
C 1.064 0.561 -0.554
C 2.109 0.491 0.538
C 3.467 -0.120 0.212
C 4.031 -0.549 1.590
C 2.839 -0.496 2.579
C 1.619 -0.402 1.670
C 0.312 0.106 2.246
O 0.448 1.389 2.857
N -0.661 0.218 1.182
H -1.902 -0.717 -0.282
H -2.982 1.269 -3.292
H -4.810 0.330 -4.723
H -3.547 -2.252 -0.905
H -0.131 2.111 0.338
H 0.909 -0.437 -0.976
H 1.349 1.231 -1.365
H 2.256 1.496 0.950
H 3.323 -0.994 -0.427
H 4.126 0.566 -0.316
H 4.830 0.116 1.913
H 4.453 -1.551 1.541
H 2.811 -1.353 3.251
H 2.916 0.404 3.194
H 1.413 -1.394 1.250
H -0.092 -0.597 2.980
H 1.027 1.308 3.619
H -1.503 0.610 1.591